## Conformers (computed, gas phase, atoms numbered as in the SMILES, hydrogens last, machine-learned potential, ±0.1 kcal/mol)

### CCC(=O)/C=C\[C@@H](O)C1CCC1

conformer  shape                                                                                                                      energy above the lowest (kcal/mol)
1          C1-C2-C3-O4 3°; C2-C3-C5-C6 161°; C5-C6-C7-O8 71°; C6-C7-O8-H21 -70°; C6-C7-C9-C10 -69°; hydrogen bond O8-H···O4 1.96 Å    0.00
2          C1-C2-C3-O4 1°; C2-C3-C5-C6 162°; C5-C6-C7-O8 71°; C6-C7-O8-H21 -71°; C6-C7-C9-C10 70°; hydrogen bond O8-H···O4 1.97 Å     0.41
3          C1-C2-C3-O4 -1°; C2-C3-C5-C6 173°; C5-C6-C7-O8 -28°; C6-C7-O8-H21 47°; C6-C7-C9-C10 -179°; hydrogen bond O8-H···O4 1.75 Å  0.59
4          C1-C2-C3-O4 2°; C2-C3-C5-C6 166°; C5-C6-C7-O8 67°; C6-C7-O8-H21 -70°; C6-C7-C9-C10 -173°; hydrogen bond O8-H···O4 1.92 Å   0.68

### C=C[C@H](C[C@H](C=C)B(O)O)N(C)C

conformer  shape                                                                                                                         energy above the lowest (kcal/mol)
1          C1-C2-C3-C4 -127°; C2-C3-C4-C5 -175°; C3-C4-C5-C6 173°; C4-C5-C6-C7 123°; C4-C5-B8-O9 77°                                     0.00
2          C1-C2-C3-C4 -1°; C2-C3-C4-C5 -177°; C3-C4-C5-C6 171°; C4-C5-C6-C7 121°; C4-C5-B8-O9 -138°                                     0.71
3          C1-C2-C3-C4 -124°; C2-C3-C4-C5 -178°; C3-C4-C5-C6 89°; C4-C5-C6-C7 114°; C4-C5-B8-O9 -118°; hydrogen bond O10-H···N11 1.87 Å  0.75
4          C1-C2-C3-C4 -100°; C2-C3-C4-C5 -64°; C3-C4-C5-C6 -159°; C4-C5-C6-C7 125°; C4-C5-B8-O9 54°                                     7.56

### C=C(/C=C/C)c1ccncc1

conformer  shape                               energy above the lowest (kcal/mol)
1          C1-C2-C3-C4 -180°; C1-C2-C6-C7 90°  0.00
2          C1-C2-C3-C4 40°; C1-C2-C6-C7 32°    0.69
3          C1-C2-C3-C4 34°; C1-C2-C6-C7 137°   1.95

### C=C(/C=C\C)c1ccncc1

conformer  shape                               energy above the lowest (kcal/mol)
1          C1-C2-C3-C4 47°; C1-C2-C6-C7 31°    0.00
2          C1-C2-C3-C4 -150°; C1-C2-C6-C7 43°  0.28

### CC(=O)O[C@@H]1O[C@H]1CCO

conformer  shape                                                                                                                        energy above the lowest (kcal/mol)
1          C1-C2-O4-C5 180°; C2-O4-C5-O6 148°; O6-C7-C8-C9 154°; C7-C8-C9-O10 -67°; C8-C9-O10-H20 74°; hydrogen bond O10-H···O3 1.96 Å  0.00
2          C1-C2-O4-C5 180°; C2-O4-C5-O6 142°; O6-C7-C8-C9 138°; C7-C8-C9-O10 53°; C8-C9-O10-H20 -84°; hydrogen bond O10-H···O3 2.03 Å  1.82
3          C1-C2-O4-C5 179°; C2-O4-C5-O6 -95°; O6-C7-C8-C9 163°; C7-C8-C9-O10 -64°; C8-C9-O10-H20 -179°                                 3.44
4          C1-C2-O4-C5 -180°; C2-O4-C5-O6 160°; O6-C7-C8-C9 158°; C7-C8-C9-O10 64°; C8-C9-O10-H20 -168°                                 3.44
5          C1-C2-O4-C5 178°; C2-O4-C5-O6 -94°; O6-C7-C8-C9 -73°; C7-C8-C9-O10 -178°; C8-C9-O10-H20 -176°                                3.56

### CSCC(=O)c1cccc(OC(C)=O)c1

conformer  shape                                                                                            energy above the lowest (kcal/mol)
1          C1-S2-C3-C4 -65°; S2-C3-C4-O5 98°; C3-C4-C6-C7 -172°; C9-C10-O11-C12 128°; C10-O11-C12-C13 178°  0.00
2          C1-S2-C3-C4 -67°; S2-C3-C4-O5 98°; C3-C4-C6-C7 2°; C9-C10-O11-C12 59°; C10-O11-C12-C13 179°      0.25
3          C1-S2-C3-C4 -67°; S2-C3-C4-O5 99°; C3-C4-C6-C7 1°; C9-C10-O11-C12 62°; C10-O11-C12-C13 -179°     0.28
4          C1-S2-C3-C4 64°; S2-C3-C4-O5 -98°; C3-C4-C6-C7 173°; C9-C10-O11-C12 56°; C10-O11-C12-C13 178°    0.40
5          C1-S2-C3-C4 67°; S2-C3-C4-O5 -97°; C3-C4-C6-C7 -4°; C9-C10-O11-C12 89°; C10-O11-C12-C13 179°     0.41